# Geometry, computed (isolated molecules, Å, at the energy minimum)

31
C14H14O2S
H 2.645 0.831 2.781
H 2.397 -2.681 -1.468
H -0.587 -1.289 2.997
S 2.390 0.139 0.542
C -0.550 -0.220 2.882
C -1.798 0.917 -0.792
C 1.961 0.130 2.307
C -0.917 1.497 -2.952
H -2.391 1.160 0.079
H -0.833 2.192 -3.776
C -0.347 -0.633 -1.953
C -0.249 0.279 -3.003
H -1.485 2.933 2.717
C -1.623 0.722 3.003
C -1.083 1.938 2.746
C 1.729 -1.439 0.099
H 2.382 -0.959 -1.890
H -2.650 0.520 3.249
O 1.216 -2.191 0.895
C 1.835 -1.750 -1.376
H 0.546 -2.261 -3.014
H -2.208 2.769 -1.800
C -1.691 1.820 -1.843
H 2.151 -0.874 2.678
C 0.435 -1.918 -1.985
C 0.555 0.502 2.567
C -1.131 -0.302 -0.848
H -1.210 -0.997 -0.022
O 0.245 1.826 2.479
H 0.355 0.032 -3.868
H -0.090 -2.696 -1.431
SMILES: O=C(CCc1ccccc1)SCc1ccco1